Enthalpies of isomers of C13H15FN4O2 (computed, isolated molecules, 298.15 K, ±0.9 kcal/mol)

isomer                                            relative enthalpy (kcal/mol)
CC[C@@H](c1cncnn1)c1cc(F)cc(N)c1OCO               41.9
O[C@@H]1N[C@H]2CCN[C@@]2(Cc2ccc(F)c3[nH]cnc23)O1  0.0
Cc1onc(F)c1C[C@@H]1CC[C@H]1CC(=O)c1cnn[nH]1       79.8